**Electron affinities of radicals, computed (isolated molecules, 298.15 K, machine-learned potential, ±3 kJ/mol)**

radical                       anion                          electron affinity (kJ/mol)
[NH]Cc1cnco1                  [NH-]Cc1cnco1                  114.5
[NH]CC1CC1c1ccc(C(F)(F)F)cc1  [NH-]CC1CC1c1ccc(C(F)(F)F)cc1  121.1
O=C1[CH]CC(c2ccccc2)CC1CO     O=C1[CH-]CC(c2ccccc2)CC1CO     201.9
O=C1CCC(c2ccccc2)C[C]1CO      O=C1CCC(c2ccccc2)C[C-]1CO      203.5
[O]CC1CC(c2ccccc2)CCC1=O      O=C1CCC(c2ccccc2)CC1C[O-]      240.9